Calculated bonds broken and formed (gas phase, 298.15 K, bond dissociation enthalpies in kJ/mol, ±3 kJ/mol)

CSc1cc2ccc(Cc3ccccc3)cc2o1 + chlorine, ClCl -> hydrogen chloride, Cl + CSc1cc2ccc(C(Cl)c3ccccc3)cc2o1; broken H-C in CSc1cc2ccc(Cc3ccccc3)cc2o1 343, Cl-Cl in chlorine, ClCl 242; formed H-Cl in hydrogen chloride, Cl 431, C-Cl in CSc1cc2ccc(C(Cl)c3ccccc3)cc2o1 269; ΔH 585 - 700 = -115 kJ/mol

CC(=O)Oc1ccn[nH]1 + hydrogen chloride, Cl -> O=C(CCl)Oc1ccn[nH]1 + hydrogen, [H][H]; broken C-H in CC(=O)Oc1ccn[nH]1 411, Cl-H in hydrogen chloride, Cl 431; formed C-Cl in O=C(CCl)Oc1ccn[nH]1 313, H-H in hydrogen, [H][H] 435; ΔH 842 - 748 = 94 kJ/mol